Computed conformers of CS[C@H](C=O)/C=C/Cc1ccccc1 (isolated molecules, atoms numbered as in the SMILES, hydrogens last, ±0.004 eV):

{"conformer": "1", "shape": "C1-S2-C3-C4 -67°; S2-C3-C4-O5 102°; S2-C3-C6-C7 -119°; C6-C7-C8-C9 1°; C7-C8-C9-C10 -90°", "energy_above_the_lowest_ev": 0.000}
{"conformer": "2", "shape": "C1-S2-C3-C4 70°; S2-C3-C4-O5 -103°; S2-C3-C6-C7 -109°; C6-C7-C8-C9 -6°; C7-C8-C9-C10 -85°", "energy_above_the_lowest_ev": 0.007}
{"conformer": "3", "shape": "C1-S2-C3-C4 -67°; S2-C3-C4-O5 101°; S2-C3-C6-C7 -116°; C6-C7-C8-C9 -117°; C7-C8-C9-C10 56°", "energy_above_the_lowest_ev": 0.010}
{"conformer": "4", "shape": "C1-S2-C3-C4 70°; S2-C3-C4-O5 -102°; S2-C3-C6-C7 -98°; C6-C7-C8-C9 -115°; C7-C8-C9-C10 -129°", "energy_above_the_lowest_ev": 0.021}
{"conformer": "5", "shape": "C1-S2-C3-C4 70°; S2-C3-C4-O5 -103°; S2-C3-C6-C7 -101°; C6-C7-C8-C9 121°; C7-C8-C9-C10 -73°", "energy_above_the_lowest_ev": 0.024}